Conformers, computed (gas phase, atoms numbered as in the SMILES, hydrogens last, ±0.4 kJ/mol)

**CCN1C[C@H](C#N)[C@](O)(S)[C@H]1C(C)=O**

conformer,shape,ΔE (kJ/mol)
1,C1-C2-N3-C4 -65°; C5-C8-O9-H23 180°; C5-C8-S10-H24 61°; C8-C11-C12-C13 103°,0.0
2,C1-C2-N3-C4 -64°; C5-C8-O9-H23 65°; C5-C8-S10-H24 62°; C8-C11-C12-C13 -171°; hydrogen bond O9-H···O14 1.91 Å,6.9
3,C1-C2-N3-C4 -76°; C5-C8-O9-H23 158°; C5-C8-S10-H24 -60°; C8-C11-C12-C13 -177°; hydrogen bond O9-H···O14 1.81 Å,10.4
4,C1-C2-N3-C4 69°; C5-C8-O9-H23 135°; C5-C8-S10-H24 -56°; C8-C11-C12-C13 -126°; hydrogen bond O9-H···O14 1.84 Å,13.4
5,C1-C2-N3-C4 -163°; C5-C8-O9-H23 -148°; C5-C8-S10-H24 55°; C8-C11-C12-C13 -100°,13.5

**CCN1C[C@H](C#N)[C@@](O)(S)[C@@H]1C(C)=O**

conformer,shape,ΔE (kJ/mol)
1,C1-C2-N3-C4 170°; C5-C8-O9-H23 -172°; C5-C8-S10-H24 -67°; C8-C11-C12-C13 -99°,0.0
2,C1-C2-N3-C4 70°; C5-C8-O9-H23 80°; C5-C8-S10-H24 161°; C8-C11-C12-C13 -102°,0.1
3,C1-C2-N3-C4 171°; C5-C8-O9-H23 79°; C5-C8-S10-H24 164°; C8-C11-C12-C13 -100°,0.4
4,C1-C2-N3-C4 -60°; C5-C8-O9-H23 80°; C5-C8-S10-H24 163°; C8-C11-C12-C13 -103°,3.3
5,C1-C2-N3-C4 75°; C5-C8-O9-H23 -166°; C5-C8-S10-H24 -68°; C8-C11-C12-C13 -174°; hydrogen bond O9-H···O14 1.90 Å,5.6